**Enthalpies of homolysis of N#Cc1ccnc(O)n1, calculated (isolated molecules, 298.15 K, from a machine-learned potential, ±0.02 eV)**

bond: radicals formed | enthalpy of homolysis (eV)
O-H: N#Cc1ccnc([O])n1 + hydrogen atom, [H] | 4.603
C-H: N#Cc1c[c]nc(O)n1 + hydrogen atom, [H] | 4.677
C-H: N#Cc1[c]cnc(O)n1 + hydrogen atom, [H] | 5.095
C-O: N#Cc1ccn[c]n1 + hydroxyl radical, [OH] | 5.156
C-C: [C]#N + Oc1n[c]ccn1 | 5.356